## Computed conformers of CS(=O)(=O)/C=C/CC#N (gas phase, atoms numbered as in the SMILES, hydrogens last, ±0.4 kJ/mol)

conformer	shape	ΔE (kJ/mol)
1	C1-S2-C5-C6 -117°; C5-C6-C7-C8 -4°	0.0
2	C1-S2-C5-C6 112°; C5-C6-C7-C8 122°	5.7
3	C1-S2-C5-C6 114°; C5-C6-C7-C8 -126°	8.7